Enthalpies of homolysis, computed (gas phase, 298.15 K, machine-learned potential, ±2 kJ/mol)

COC(=O)C1CCN(C(=O)O)CC1:

bond	radicals formed	enthalpy of homolysis (kJ/mol)
O-H	COC(=O)C1CCN(C([O])=O)CC1 + [H]	452
C-O	COC(=O)C1CCN([C]=O)CC1 + [OH]	451
C-H	COC(=O)C1[CH]CN(C(=O)O)CC1 + [H]	423
C-O	C[O] + O=[C]C1CCN(C(=O)O)CC1	420
C-H	[CH2]OC(=O)C1CCN(C(=O)O)CC1 + [H]	416
C-N	COC(=O)C1CC[N]CC1 + O=[C]O	409
C-H	COC(=O)C1C[CH]N(C(=O)O)CC1 + [H]	394
C-C	CO[C]=O + O=C(O)N1CC[CH]CC1	387
C-H	COC(=O)[C]1CCN(C(=O)O)CC1 + [H]	381
C-O	[CH3] + [O]C(=O)C1CCN(C(=O)O)CC1	367

CC(=O)CC(CO)NC(C)=O:

bond	radicals formed	enthalpy of homolysis (kJ/mol)
N-H	CC(=O)CC(CO)[N]C(C)=O + [H]	447
O-H	CC(=O)CC(C[O])NC(C)=O + [H]	441
C-H	[CH2]C(=O)NC(CO)CC(C)=O + [H]	412
C-N	CC(=O)C[CH]CO + CC([NH])=O	406
C-N	CC(=O)CC([NH])CO + C[C]=O	404
C-O	[CH2]C(CC(C)=O)NC(C)=O + [OH]	402
C-H	[CH2]C(=O)CC(CO)NC(C)=O + [H]	396
C-H	CC(=O)[CH]C(CO)NC(C)=O + [H]	388
C-H	CC(=O)CC([CH]O)NC(C)=O + [H]	387
C-H	CC(=O)C[C](CO)NC(C)=O + [H]	381
C-C	CC(=O)CC(CO)N[C]=O + [CH3]	367
C-C	[CH3] + CC(=O)NC(CO)C[C]=O	359
C-C	C[C]=O + [CH2]C(CO)NC(C)=O	357
C-C	CC(=O)C[CH]NC(C)=O + [CH2]O	341
C-C	[CH2]C(C)=O + CC(=O)N[CH]CO	332

CCOC1(C(N)C(=O)Nc2cnnc(C(=O)OC)c2)CCCS1:

bond	radicals formed	enthalpy of homolysis (kJ/mol)
C-N	CCOC1(C(N)C([NH])=O)CCCS1 + COC(=O)c1c[c]cnn1	474
C-H	CCOC1(C(N)C(=O)Nc2[c]c(C(=O)OC)nnc2)CCCS1 + [H]	474
C-H	CCOC1(C(N)C(=O)Nc2[c]nnc(C(=O)OC)c2)CCCS1 + [H]	453
N-H	CCOC1(C(N)C(=O)[N]c2cnnc(C(=O)OC)c2)CCCS1 + [H]	434
C-H	[CH2]COC1(C(N)C(=O)Nc2cnnc(C(=O)OC)c2)CCCS1 + [H]	429
C-O	CCOC1(C(N)C(=O)Nc2cnnc([C]=O)c2)CCCS1 + C[O]	422
N-H	CCOC1(C([NH])C(=O)Nc2cnnc(C(=O)OC)c2)CCCS1 + [H]	421
C-H	[CH2]OC(=O)c1cc(NC(=O)C(N)C2(OCC)CCCS2)cnn1 + [H]	418
C-C	CCOC1(C(N)C(=O)Nc2c[c]nnc2)CCCS1 + CO[C]=O	416
C-H	CCOC1(C(N)C(=O)Nc2cnnc(C(=O)OC)c2)[CH]CCS1 + [H]	407
C-H	CCOC1(C(N)C(=O)Nc2cnnc(C(=O)OC)c2)C[CH]CS1 + [H]	405
C-H	C[CH]OC1(C(N)C(=O)Nc2cnnc(C(=O)OC)c2)CCCS1 + [H]	399
C-H	CCOC1(C(N)C(=O)Nc2cnnc(C(=O)OC)c2)CC[CH]S1 + [H]	393
C-N	CCOC1(C(N)[C]=O)CCCS1 + COC(=O)c1cc([NH])cnn1	379
C-C	[CH3] + [CH2]OC1(C(N)C(=O)Nc2cnnc(C(=O)OC)c2)CCCS1	373
C-O	CCOC1(C(N)C(=O)Nc2cnnc(C([O])=O)c2)CCCS1 + [CH3]	364
C-N	CCOC1([CH]C(=O)Nc2cnnc(C(=O)OC)c2)CCCS1 + [NH2]	356
C-C	CCOC1([CH]N)CCCS1 + COC(=O)c1cc(N[C]=O)cnn1	346
C-O	CC[O] + COC(=O)c1cc(NC(=O)C(N)[C]2CCCS2)cnn1	331
C-H	CCOC1([C](N)C(=O)Nc2cnnc(C(=O)OC)c2)CCCS1 + [H]	324
C-O	[CH2]C + COC(=O)c1cc(NC(=O)C(N)C2([O])CCCS2)cnn1	323
C-C	CCO[C]1CCCS1 + COC(=O)c1cc(NC(=O)[CH]N)cnn1	279

O=C(O)C1CC2CCCCC2CO1:

bond	radicals formed	enthalpy of homolysis (kJ/mol)
O-H	[O]C(=O)C1CC2CCCCC2CO1 + [H]	466
C-O	O=[C]C1CC2CCCCC2CO1 + [OH]	460
C-H	O=C(O)C1[CH]C2CCCCC2CO1 + [H]	423
C-H	O=C(O)C1CC2[CH]CCCC2CO1 + [H]	417
C-H	O=C(O)C1CC2CCC[CH]C2CO1 + [H]	416
C-H	O=C(O)C1CC2CC[CH]CC2CO1 + [H]	415
C-H	O=C(O)C1CC2C[CH]CCC2CO1 + [H]	414
C-H	O=C(O)C1CC2CCCC[C]2CO1 + [H]	413
C-H	O=C(O)C1C[C]2CCCCC2CO1 + [H]	409
C-H	O=C(O)C1CC2CCCCC2[CH]O1 + [H]	408
C-C	O=[C]O + [CH]1CC2CCCCC2CO1	372
C-H	O=C(O)[C]1CC2CCCCC2CO1 + [H]	369

C#Cc1ccc2cccc(Cl)c2c1:

bond	radicals formed	enthalpy of homolysis (kJ/mol)
C-C	[C]#C + Clc1cccc2cc[c]cc12	585
C-H	[C]#Cc1ccc2cccc(Cl)c2c1 + [H]	547
C-H	C#Cc1[c]c2c(Cl)cccc2cc1 + [H]	480
C-H	C#Cc1ccc2cc[c]c(Cl)c2c1 + [H]	479
C-H	C#Cc1[c]cc2cccc(Cl)c2c1 + [H]	478
C-H	C#Cc1ccc2[c]ccc(Cl)c2c1 + [H]	476
C-H	C#Cc1c[c]c2cccc(Cl)c2c1 + [H]	475
C-H	C#Cc1ccc2c[c]cc(Cl)c2c1 + [H]	473
C-Cl	C#Cc1ccc2ccc[c]c2c1 + [Cl]	406

CS(=O)N1CCCO1:

bond	radicals formed	enthalpy of homolysis (kJ/mol)
C-H	[CH2]S(=O)N1CCCO1 + [H]	432
C-H	CS(=O)N1C[CH]CO1 + [H]	418
C-H	CS(=O)N1CC[CH]O1 + [H]	403
C-H	CS(=O)N1[CH]CCO1 + [H]	399
C-S	[CH3] + O=[S]N1CCCO1	240
N-S	C[S]=O + C1C[N]OC1	155

NC(=O)C1COC(c2ccccc2)C1:

bond	radicals formed	enthalpy of homolysis (kJ/mol)
C-H	NC(=O)C1COC(c2cc[c]cc2)C1 + [H]	473
N-H	[NH]C(=O)C1COC(c2ccccc2)C1 + [H]	472
C-H	NC(=O)C1COC(c2c[c]ccc2)C1 + [H]	472
C-H	NC(=O)C1COC(c2[c]cccc2)C1 + [H]	471
C-N	[NH2] + O=[C]C1COC(c2ccccc2)C1	418
C-C	NC(=O)C1C[CH]OC1 + [c]1ccccc1	412
C-H	NC(=O)C1[CH]C(c2ccccc2)OC1 + [H]	412
C-H	NC(=O)C1[CH]OC(c2ccccc2)C1 + [H]	392
C-H	NC(=O)[C]1COC(c2ccccc2)C1 + [H]	386
C-C	N[C]=O + [CH]1COC(c2ccccc2)C1	359
C-H	NC(=O)C1CO[C](c2ccccc2)C1 + [H]	340